# Electron affinities of radicals (calculated, gas phase, 298.15 K, ±2 kJ/mol)

{"radical": "COC(=O)[CH]OC(=O)c1cccc(CN)c1", "anion": "COC(=O)[CH-]OC(=O)c1cccc(CN)c1", "electron_affinity_kj_per_mol": 186}
{"radical": "COC(=O)COC(=O)c1cccc(C[NH])c1", "anion": "COC(=O)COC(=O)c1cccc(C[NH-])c1", "electron_affinity_kj_per_mol": 120}
{"radical": "[CH2]S(=O)(=O)C=CC1CC1CCO", "anion": "[CH2-]S(=O)(=O)C=CC1CC1CCO", "electron_affinity_kj_per_mol": 238}
{"radical": "CS(=O)(=O)C=CC1CC1CC[O]", "anion": "CS(=O)(=O)C=CC1CC1CC[O-]", "electron_affinity_kj_per_mol": 253}
{"radical": "[CH2]C(=O)Oc1cc(Cl)c(C(N)=O)o1", "anion": "[CH2-]C(=O)Oc1cc(Cl)c(C(N)=O)o1", "electron_affinity_kj_per_mol": 271}
{"radical": "CC(=O)Oc1cc(Cl)c(C([NH])=O)o1", "anion": "CC(=O)Oc1cc(Cl)c(C([NH-])=O)o1", "electron_affinity_kj_per_mol": 317}
{"radical": "[CH2]S(=O)(=O)CNC(=O)NC[N+](=O)[O-]", "anion": "[CH2-]S(=O)(=O)CNC(=O)NC[N+](=O)[O-]", "electron_affinity_kj_per_mol": 286}
{"radical": "CS(=O)(=O)[CH]NC(=O)NC[N+](=O)[O-]", "anion": "CS(=O)(=O)[CH-]NC(=O)NC[N+](=O)[O-]", "electron_affinity_kj_per_mol": 256}
{"radical": "CS(=O)(=O)C[N]C(=O)NC[N+](=O)[O-]", "anion": "CS(=O)(=O)C[N-]C(=O)NC[N+](=O)[O-]", "electron_affinity_kj_per_mol": 373}
{"radical": "CS(=O)(=O)CNC(=O)[N]C[N+](=O)[O-]", "anion": "CS(=O)(=O)CNC(=O)[N-]C[N+](=O)[O-]", "electron_affinity_kj_per_mol": 387}
{"radical": "[CH2]C(=O)c1cnc(Cl)cn1", "anion": "[CH2-]C(=O)c1cnc(Cl)cn1", "electron_affinity_kj_per_mol": 236}
{"radical": "[CH2]C(=O)CC(=O)N(C)CC1CC1", "anion": "[CH2-]C(=O)CC(=O)N(C)CC1CC1", "electron_affinity_kj_per_mol": 209}
{"radical": "CC(=O)[CH]C(=O)N(C)CC1CC1", "anion": "CC(=O)[CH-]C(=O)N(C)CC1CC1", "electron_affinity_kj_per_mol": 247}